Enthalpies of homolysis (calculated, gas phase, 298.15 K, ±0.02 eV)

**C=C(C)c1ccnc(B(O)O)n1**

| bond | radicals formed | enthalpy of homolysis (eV) |
| --- | --- | --- |
| B-O | C=C(C)c1ccnc([B]O)n1 + [OH] (hydroxyl radical) | 6.668 |
| O-H | C=C(C)c1ccnc(B([O])O)n1 + [H] (hydrogen atom) | 5.144 |
| C-B | C=C(C)c1ccn[c]n1 + O[B]O | 4.983 |
| C-H | C=C(C)c1[c]cnc(B(O)O)n1 + [H] (hydrogen atom) | 4.892 |
| C-H | [CH]=C(C)c1ccnc(B(O)O)n1 + [H] (hydrogen atom) | 4.883 |
| C-C | C=[C]C + OB(O)c1n[c]ccn1 | 4.756 |
| C-H | C=C(C)c1c[c]nc(B(O)O)n1 + [H] (hydrogen atom) | 4.633 |
| C-C | C=[C]c1ccnc(B(O)O)n1 + [CH3] (methyl radical) | 4.214 |
| C-H | [CH2]C(=C)c1ccnc(B(O)O)n1 + [H] (hydrogen atom) | 3.869 |

**CC(=O)c1cc(N(C)C)n[nH]1**

| bond | radicals formed | enthalpy of homolysis (eV) |
| --- | --- | --- |
| C-H | CC(=O)c1[c]c(N(C)C)n[nH]1 + [H] (hydrogen atom) | 5.200 |
| C-C | C[C]=O (acetyl radical) + CN(C)c1c[c][nH]n1 | 4.628 |
| C-N | CC(=O)c1c[c]n[nH]1 + C[N]C | 4.431 |
| C-H | [CH2]C(=O)c1cc(N(C)C)n[nH]1 + [H] (hydrogen atom) | 4.172 |
| C-H | [CH2]N(C)c1cc(C(C)=O)[nH]n1 + [H] (hydrogen atom) | 3.999 |
| N-H | CC(=O)C1=CC(N(C)C)=N[N]1 + [H] (hydrogen atom) | 3.888 |
| C-C | [CH3] (methyl radical) + CN(C)c1cc([C]=O)[nH]n1 | 3.804 |
| C-N | C[N]c1cc(C(C)=O)[nH]n1 + [CH3] (methyl radical) | 3.098 |